Distorted molecules: computed positions (Å) and forces (eV/Å, ±0.009); atoms in the order of the SMILES, hydrogens last

## C[S@](=O)[C@@H](C(=O)O)c1ccccc1

Energy above the relaxed shape: 6.63 eV

23
positions, forces
C 1.08 -1.85 -2.71 9.66 4.15 0.99
S 1.04 -0.11 -1.81 1.15 -3.25 0.49
O 2.43 -0.11 -1.12 -1.70 0.20 -0.07
C -0.31 -0.75 -0.50 6.29 -5.76 -2.78
C 0.54 -2.06 0.41 -12.60 1.47 -4.50
O -0.20 -2.93 0.72 -1.17 -1.50 0.81
O 1.67 -1.99 0.60 12.95 1.47 2.14
C -0.40 0.29 0.32 -6.44 4.44 1.70
C 0.37 0.80 1.29 -2.97 4.47 3.61
C -0.18 1.85 2.16 0.37 3.80 1.49
C -1.47 2.66 2.00 5.67 -9.44 -4.33
C -2.13 2.10 0.94 -3.14 -0.75 -1.50
C -1.70 0.92 0.22 -1.94 1.31 -2.03
H 1.61 -2.62 -2.14 -0.93 0.43 0.12
H 0.23 -1.94 -3.11 -6.48 -1.44 -3.01
H 1.93 -1.49 -3.55 -2.41 -1.22 1.81
H -1.07 -1.17 -1.13 -0.35 0.23 0.49
H 2.24 -1.25 0.21 -1.01 -0.25 -0.38
H 1.21 0.53 1.72 3.85 -1.88 0.72
H 0.53 2.40 3.03 -1.61 -2.15 -2.46
H -1.63 3.48 2.46 -1.38 5.45 3.42
H -3.19 2.49 0.66 1.99 -0.62 0.30
H -2.45 0.58 -0.73 2.21 0.85 2.95

## C=C(C)/C=C(\O)CC#CC

Energy above the relaxed shape: 3.40 eV

22
positions, forces
C -1.05 2.89 -0.50 -2.32 5.63 0.42
C -0.74 1.79 -0.98 1.34 -7.57 -2.78
C -1.05 1.39 -2.42 2.07 -1.57 -0.69
C -0.20 0.73 -0.12 -3.38 -5.12 -3.17
C 0.67 0.79 0.84 0.86 4.67 -0.61
O 1.24 2.03 1.08 -0.42 0.78 -0.03
C 1.28 -0.20 1.58 4.89 -5.14 1.63
C 0.95 -1.64 1.17 1.57 8.35 2.37
C 0.56 -2.72 1.08 -2.56 -9.04 -2.02
C 0.13 -4.22 0.74 -4.07 7.34 4.84
H -1.09 3.13 0.48 0.42 0.51 2.98
H -1.57 3.59 -1.09 -0.47 1.12 -1.02
H 0.02 1.12 -2.93 -2.51 0.47 0.94
H -1.46 2.24 -2.96 -0.11 -0.13 -0.08
H -1.73 0.44 -2.55 1.29 1.84 0.52
H -0.57 -0.44 -0.39 0.91 3.38 0.74
H 0.78 2.67 0.48 0.86 -0.91 0.90
H 2.44 -0.27 1.35 -1.85 0.94 0.00
H 1.41 -0.01 2.68 -1.06 -0.44 -1.06
H -0.25 -4.20 -0.18 -1.27 -0.35 -3.81
H -0.73 -4.29 1.50 1.24 -0.82 -1.08
H 0.91 -4.74 0.93 4.54 -3.93 1.01